# Electron affinities of radicals (calculated, isolated molecules, 298.15 K, from a machine-learned potential, ±0.02 eV)

radical,anion,electron affinity (eV)
O=C([CH]O)C=CCc1ccccc1,O=C(C=CCc1ccccc1)[CH-]O,1.820
[C]#CN1CCN(S(C)(=O)=O)CC1,[C-]#CN1CCN(S(C)(=O)=O)CC1,2.355
[O]CC(=O)C=CCc1ccccc1,O=C(C=CCc1ccccc1)C[O-],2.363
C#CN1CCN(S([CH2])(=O)=O)CC1,C#CN1CCN(S([CH2-])(=O)=O)CC1,2.444
O=C(O)[C](O)C(=O)OCF,O=C(O)[C-](O)C(=O)OCF,3.016
[O]C(=O)C(O)C(=O)OCF,O=C([O-])C(O)C(=O)OCF,4.359